Vibrations of COC(=O)/N=C\C=C\NC(C)=O, C7H10N2O3, calculated (gas phase, harmonic)

Frequencies (harmonic, cm-1): 23, 29, 48, 66, 78, 122, 153, 171, 176, 227, 295, 311, 351, 407, 493, 538, 548, 595, 618, 657, 692, 846, 865, 911, 957, 970, 1004, 1018, 1059, 1069, 1181, 1187, 1223, 1227, 1246, 1281, 1303, 1316, 1405, 1421, 1476, 1480, 1496, 1497, 1509, 1526, 1684, 1698, 1766, 1784, 3057, 3065, 3119, 3133, 3146, 3168, 3180, 3187, 3209, 3638
Zero-point energy: 4.706 eV
Entropy at 298.15 K (vibrations below 60 cm^-1 counted as 60): 487.9 J/(mol K)
Rotational constants (GHz): 2.578, 0.301, 0.283